Conformers of ONc1ccc(NO)cc1, calculated (gas phase, atoms numbered as in the SMILES, hydrogens last, from a machine-learned potential, ±0.1 kcal/mol)

conformer,shape,energy above the lowest (kcal/mol)
1,H11-O1-N2-C3 -124°; O1-N2-C3-C4 30°; C5-C6-N7-O8 -154°; C6-N7-O8-H16 -124°,0.00
2,H11-O1-N2-C3 123°; O1-N2-C3-C4 -28°; C5-C6-N7-O8 28°; C6-N7-O8-H16 -123°,0.06